# Conformers (calculated, gas phase, atoms numbered as in the SMILES, hydrogens last, from a machine-learned potential, ±0.004 eV)

## O=C(O)c1nnc(OC(F)(F)F)o1

conformer	shape	energy above the lowest (eV)
1	O1-C2-O3-H14 -180°; O1-C2-C4-N5 180°; N6-C7-O8-C9 0°; C7-O8-C9-F10 -61°; hydrogen bond O3-H···N5 2.20 Å	0.000
2	O1-C2-O3-H14 0°; O1-C2-C4-N5 -180°; N6-C7-O8-C9 0°; C7-O8-C9-F10 180°	0.011
3	O1-C2-O3-H14 0°; O1-C2-C4-N5 1°; N6-C7-O8-C9 0°; C7-O8-C9-F10 -61°	0.051
4	O1-C2-O3-H14 180°; O1-C2-C4-N5 -180°; N6-C7-O8-C9 178°; C7-O8-C9-F10 -60°; hydrogen bond O3-H···N5 2.22 Å	0.078
5	O1-C2-O3-H14 0°; O1-C2-C4-N5 -180°; N6-C7-O8-C9 -180°; C7-O8-C9-F10 180°	0.089

## O=C(O)c1nnc2nnc(/N=N\c3nnns3)nc2n1

conformer	shape	energy above the lowest (eV)
1	O1-C2-O3-H21 180°; O1-C2-C4-N5 -179°; N9-C10-N11-N12 -124°; N11-N12-C13-N14 45°; hydrogen bond O3-H···N5 2.00 Å	0.000
2	O1-C2-O3-H21 180°; O1-C2-C4-N5 0°; N9-C10-N11-N12 -60°; N11-N12-C13-N14 -41°; hydrogen bond O3-H···N20 2.04 Å	0.014

## O=C(O)c1nnc[nH]1

conformer	shape	energy above the lowest (eV)
1	O1-C2-O3-H9 180°; O1-C2-C4-N5 -180°; hydrogen bond O3-H···N5 2.19 Å	0.000
2	O1-C2-O3-H9 0°; O1-C2-C4-N5 180°	0.086
3	O1-C2-O3-H9 0°; O1-C2-C4-N5 1°	0.180

## O=C(O)c1nncc(B(O)O)c1C(F)F

conformer	shape	energy above the lowest (eV)
1	O1-C2-O3-H16 180°; O1-C2-C4-N5 -179°; C7-C8-B9-O10 73°; C8-B9-O10-H18 -178°; C8-B9-O11-H19 180°; hydrogen bond O3-H···N5 1.93 Å	0.000
2	O1-C2-O3-H16 -1°; O1-C2-C4-N5 172°; C7-C8-B9-O10 -103°; C8-B9-O10-H18 180°; C8-B9-O11-H19 -177°	0.209
3	O1-C2-O3-H16 177°; O1-C2-C4-N5 -173°; C7-C8-B9-O10 157°; C8-B9-O10-H18 -177°; C8-B9-O11-H19 177°; hydrogen bond O3-H···N5 1.90 Å	0.221
4	O1-C2-O3-H16 1°; O1-C2-C4-N5 -110°; C7-C8-B9-O10 177°; C8-B9-O10-H18 -178°; C8-B9-O11-H19 179°	0.275

## O=C(O)c1nncnc1CC(=O)[C@@]12CCC[C@@H]1CCC2

conformer	shape	energy above the lowest (eV)
1	O1-C2-O3-H21 178°; O1-C2-C4-N5 -173°; N8-C9-C10-C11 -112°; C9-C10-C11-O12 4°; C10-C11-C13-C14 76°; hydrogen bond O3-H···N5 1.97 Å	0.000
2	O1-C2-O3-H21 178°; O1-C2-C4-N5 -175°; N8-C9-C10-C11 -112°; C9-C10-C11-O12 7°; C10-C11-C13-C14 -54°; hydrogen bond O3-H···N5 1.96 Å	0.070
3	O1-C2-O3-H21 0°; O1-C2-C4-N5 -150°; N8-C9-C10-C11 -118°; C9-C10-C11-O12 -1°; C10-C11-C13-C14 82°	0.152
4	O1-C2-O3-H21 0°; O1-C2-C4-N5 -152°; N8-C9-C10-C11 -117°; C9-C10-C11-O12 -1°; C10-C11-C13-C14 48°	0.164
5	O1-C2-O3-H21 0°; O1-C2-C4-N5 -152°; N8-C9-C10-C11 -116°; C9-C10-C11-O12 -2°; C10-C11-C13-C14 56°	0.214

## O=C(O)c1nncnc1CCO

conformer	shape	energy above the lowest (eV)
1	O1-C2-O3-H13 -180°; O1-C2-C4-N5 180°; N8-C9-C10-C11 -6°; C9-C10-C11-O12 66°; C10-C11-O12-H19 -71°; hydrogen bond O3-H···N5 1.96 Å; hydrogen bond O12-H···N8 2.19 Å	0.000
2	O1-C2-O3-H13 180°; O1-C2-C4-N5 -180°; N8-C9-C10-C11 100°; C9-C10-C11-O12 -54°; C10-C11-O12-H19 -61°; hydrogen bond O3-H···N5 1.95 Å	0.036
3	O1-C2-O3-H13 -179°; O1-C2-C4-N5 177°; N8-C9-C10-C11 -98°; C9-C10-C11-O12 -172°; C10-C11-O12-H19 72°; hydrogen bond O3-H···N5 1.95 Å	0.051
4	O1-C2-O3-H13 -179°; O1-C2-C4-N5 177°; N8-C9-C10-C11 -107°; C9-C10-C11-O12 -144°; C10-C11-O12-H19 69°; hydrogen bond O3-H···N5 1.95 Å	0.052
5	O1-C2-O3-H13 -178°; O1-C2-C4-N5 175°; N8-C9-C10-C11 -72°; C9-C10-C11-O12 70°; C10-C11-O12-H19 -38°; hydrogen bond O3-H···N5 1.95 Å; hydrogen bond O12-H···N8 2.17 Å	0.067